Electron affinities of radicals (calculated, gas phase, 298.15 K, from a machine-learned potential, ±2 kJ/mol)

radical: anion; electron affinity (kJ/mol)
- [NH]C(=O)C1CC(O)CO1: [NH-]C(=O)C1CC(O)CO1; 337
- NC(=O)[C]1CC(O)CO1: NC(=O)[C-]1CC(O)CO1; 119
- NC(=O)C1CC([O])CO1: NC(=O)C1CC([O-])CO1; 287
- [NH]C(=O)C1CC([N+](=O)[O-])CO1: [NH-]C(=O)C1CC([N+](=O)[O-])CO1; 339
- NC(=O)[C]1CC([N+](=O)[O-])CO1: NC(=O)[C-]1CC([N+](=O)[O-])CO1; 149